**Conformers (calculated, isolated molecules, atoms numbered as in the SMILES, hydrogens last, from a machine-learned potential, ±0.4 kJ/mol)**

C(=N/[C@H]1CC[C@]23NCC[C@@H]2CCS[C@H]13)/c1ncco1:

{"conformer": "1", "shape": "C1-N2-C3-C4 161°; N2-C1-C15-N16 6°; C5 on C6 axial; N7 on C6 equatorial; C9 on C10 equatorial; C3 on C14 equatorial", "energy_above_the_lowest_kj_per_mol": 0.0}
{"conformer": "2", "shape": "C1-N2-C3-C4 161°; N2-C1-C15-N16 -174°; C5 on C6 axial; N7 on C6 equatorial; C9 on C10 equatorial; C3 on C14 equatorial", "energy_above_the_lowest_kj_per_mol": 0.1}
{"conformer": "3", "shape": "C1-N2-C3-C4 92°; N2-C1-C15-N16 -12°; C5 on C6 axial; N7 on C6 equatorial; C9 on C10 equatorial; C3 on C14 equatorial", "energy_above_the_lowest_kj_per_mol": 1.9}
{"conformer": "4", "shape": "C1-N2-C3-C4 91°; N2-C1-C15-N16 -8°", "energy_above_the_lowest_kj_per_mol": 6.5}

C(=N/[C@H]1CC[C@@]23NCC[C@@H]2CCS[C@H]13)/c1ncco1:

{"conformer": "1", "shape": "C1-N2-C3-C4 91°; N2-C1-C15-N16 -11°; C5 on C6 equatorial; N7 on C6 axial; C9 on C10 equatorial; C3 on C14 equatorial", "energy_above_the_lowest_kj_per_mol": 0.0}
{"conformer": "2", "shape": "C1-N2-C3-C4 146°; N2-C1-C15-N16 -3°; C5 on C6 equatorial; N7 on C6 axial; C9 on C10 equatorial; C3 on C14 equatorial", "energy_above_the_lowest_kj_per_mol": 0.3}
{"conformer": "3", "shape": "C1-N2-C3-C4 89°; N2-C1-C15-N16 -11°", "energy_above_the_lowest_kj_per_mol": 10.0}
{"conformer": "4", "shape": "C1-N2-C3-C4 148°; N2-C1-C15-N16 -9°; C5 on C6 equatorial; N7 on C6 axial; C9 on C10 equatorial; C3 on C14 equatorial", "energy_above_the_lowest_kj_per_mol": 16.6}
{"conformer": "5", "shape": "C1-N2-C3-C4 -58°; N2-C1-C15-N16 -4°; C5 on C6 equatorial; N7 on C6 axial; C9 on C10 equatorial; C3 on C14 equatorial", "energy_above_the_lowest_kj_per_mol": 19.5}

C=C(COC(=O)n1cnc(C(=O)O)n1)C(=O)O:

{"conformer": "1", "shape": "C1-C2-C3-O4 0°; C2-C3-O4-C5 180°; C3-O4-C5-O6 0°; O4-C5-N7-C8 -180°; N9-C10-C11-O12 180°; hydrogen bond O13-H···N9 2.11 Å", "energy_above_the_lowest_kj_per_mol": 0.0}
{"conformer": "2", "shape": "C1-C2-C3-O4 -112°; C2-C3-O4-C5 -152°; C3-O4-C5-O6 -5°; O4-C5-N7-C8 180°; N9-C10-C11-O12 180°; hydrogen bond O13-H···N9 2.09 Å", "energy_above_the_lowest_kj_per_mol": 0.2}
{"conformer": "3", "shape": "C1-C2-C3-O4 -5°; C2-C3-O4-C5 -91°; C3-O4-C5-O6 -4°; O4-C5-N7-C8 174°; N9-C10-C11-O12 178°", "energy_above_the_lowest_kj_per_mol": 3.1}
{"conformer": "4", "shape": "C1-C2-C3-O4 110°; C2-C3-O4-C5 164°; C3-O4-C5-O6 2°; O4-C5-N7-C8 -180°; N9-C10-C11-O12 0°", "energy_above_the_lowest_kj_per_mol": 4.4}
{"conformer": "5", "shape": "C1-C2-C3-O4 -114°; C2-C3-O4-C5 -144°; C3-O4-C5-O6 -6°; O4-C5-N7-C8 178°; N9-C10-C11-O12 179°", "energy_above_the_lowest_kj_per_mol": 4.7}